Deprotonation enthalpies, calculated (isolated molecules, 298.15 K, from a machine-learned potential, ±0.02 eV)

CSc1nc(C(C)(C)C)c[nH]1

ion formed	atom	deprotonation enthalpy (eV)
CSc1nc(C(C)(C)C)c[n-]1	N	14.923

CSc1nc(C(C)C)c[nH]1

ion formed	atom	deprotonation enthalpy (eV)
CSc1nc(C(C)C)c[n-]1	N	14.946

CSc1nc(C(F)(F)F)c[nH]1

ion formed	atom	deprotonation enthalpy (eV)
CSc1nc(C(F)(F)F)c[n-]1	N	14.390

CSc1nc(C(N)=O)c[nH]1

ion formed	atom	deprotonation enthalpy (eV)
CSc1nc(C(N)=O)c[n-]1	N	14.480
CSc1nc(C([NH-])=O)c[nH]1	N	15.818